Reaction thermochemistry, computed (isolated molecules, 298.15 K, ±2 kJ/mol):

reaction: type | heat of reaction (kJ/mol) | ΔG (kJ/mol) | log10 K
Fc1cnsc1 + chlorine, ClCl → Fc1cnsc1Cl + hydrogen chloride, Cl: chlorination of the aromatic ring | -97.9 | -96.5 | 16.9
CCC(O)[Si](C)(C)C → CC=C[Si](C)(C)C + water, O: loss of water | 15.6 | -31.4 | 5.5
CC(=O)CC=CC=CN + water, O → CC(O)(O)CC=CC=CN: hydration of the carbonyl group | -22.6 | 23.1 | -4.0
CC(=O)OCCCl + chlorine, ClCl → CC(=O)OCC(Cl)Cl + hydrogen chloride, Cl: chlorination of a saturated carbon | -111.9 | -109.0 | 19.1
N=C=NCCCO + chlorine, ClCl → N=C=NCCC(O)Cl + hydrogen chloride, Cl: chlorination of a saturated carbon | -141.6 | -140.6 | 24.6
NCC(CO)CCCl + water, O → NCC(CO)CCO + hydrogen chloride, Cl: exchange of chlorine for hydroxyl | 19.6 | 24.2 | -4.2